Geometry of C#Cc1cc(C)ccn1, C8H7N, calculated (gas phase, Å, at the energy minimum)

Rotational constants (GHz): 3.439, 1.218, 0.905

16
C#Cc1cc(C)ccn1 C8H7N
C -0.5554 1.1612 -3.6398
C -0.1518 0.7816 -2.5686
C 0.2888 0.3296 -1.2786
C -0.6382 0.1932 -0.2443
C -0.2137 -0.2438 1.0050
C -1.1811 -0.4353 2.1344
C 1.1427 -0.5195 1.1508
C 1.9919 -0.3548 0.0637
N 1.5950 0.0602 -1.1391
H -0.8942 1.4955 -4.5885
H -1.6764 0.4323 -0.4273
H -2.0285 0.2408 2.0438
H -1.5671 -1.4551 2.1319
H -0.6998 -0.2648 3.0952
H 1.5388 -0.8562 2.0991
H 3.0490 -0.5647 0.1624